**Computed conformers (gas phase, atoms numbered as in the SMILES, hydrogens last, from a machine-learned potential, ±0.4 kJ/mol)**

O/C=C/C=C\C=C\CCO

conformer,shape,energy above the lowest (kJ/mol)
1,H11-O1-C2-C3 0°; C2-C3-C4-C5 -179°; C4-C5-C6-C7 180°; C6-C7-C8-C9 -116°; C7-C8-C9-O10 -179°,0.0
2,H11-O1-C2-C3 0°; C2-C3-C4-C5 180°; C4-C5-C6-C7 -179°; C6-C7-C8-C9 116°; C7-C8-C9-O10 175°,0.0
3,H11-O1-C2-C3 0°; C2-C3-C4-C5 -179°; C4-C5-C6-C7 180°; C6-C7-C8-C9 2°; C7-C8-C9-O10 -178°,3.1
4,H11-O1-C2-C3 180°; C2-C3-C4-C5 179°; C4-C5-C6-C7 -180°; C6-C7-C8-C9 116°; C7-C8-C9-O10 176°,3.7
5,H11-O1-C2-C3 -180°; C2-C3-C4-C5 -180°; C4-C5-C6-C7 -179°; C6-C7-C8-C9 125°; C7-C8-C9-O10 62°,4.6

CC(=O)NCCc1cccc(NC(C)=O)c1

conformer,shape,energy above the lowest (kJ/mol)
1,C1-C2-N4-C5 -177°; C2-N4-C5-C6 86°; N4-C5-C6-C7 68°; C5-C6-C7-C8 102°; C10-C11-N12-C13 -136°,0.0
2,C1-C2-N4-C5 -179°; C2-N4-C5-C6 117°; N4-C5-C6-C7 -59°; C5-C6-C7-C8 157°; C10-C11-N12-C13 8°,6.0
3,C1-C2-N4-C5 -174°; C2-N4-C5-C6 72°; N4-C5-C6-C7 54°; C5-C6-C7-C8 76°; C10-C11-N12-C13 -1°,7.1
4,C1-C2-N4-C5 -177°; C2-N4-C5-C6 79°; N4-C5-C6-C7 -177°; C5-C6-C7-C8 87°; C10-C11-N12-C13 -171°,9.8